Bonds broken and formed, calculated (isolated molecules, 298.15 K, bond dissociation enthalpies in kcal/mol, from a machine-learned potential, ±0.6 kcal/mol)

C#CCc1nccc(-c2ccco2)n1 + hydrogen chloride (Cl) -> C#CCc1nccc(Cl)n1 + furan (c1ccoc1)
Broken: C-C in C#CCc1nccc(-c2ccco2)n1 124.1, Cl-H in hydrogen chloride (Cl) 103.0
Formed: C-Cl in C#CCc1nccc(Cl)n1 92.1, C-H in furan (c1ccoc1) 119.9
ΔH = 227.1 - 212.0 = 15.1 kcal/mol